**Geometry, calculated (isolated molecules, Å, at the energy minimum)**

NC(=O)[C@H]1C(=O)OC[C@H]1C1CCC1, C9H13NO3

26
NC(=O)[C@H]1C(=O)OC[C@H]1C1CCC1
N -1.027 -2.810 0.413
C -0.987 -1.657 1.111
O -1.969 -1.100 1.566
C 0.384 -1.030 1.311
C 1.595 -1.688 0.671
O 1.766 -2.846 0.396
O 2.530 -0.751 0.438
C 2.034 0.546 0.836
C 0.514 0.416 0.818
C -0.029 0.622 -0.585
C 0.170 2.014 -1.229
C -1.218 1.855 -1.885
C -1.551 0.795 -0.814
H -0.169 -3.298 0.209
H -1.912 -3.282 0.354
H 0.565 -1.051 2.391
H 2.421 1.269 0.123
H 2.420 0.768 1.831
H 0.045 1.119 1.505
H 0.361 -0.149 -1.256
H 0.154 2.792 -0.464
H 1.034 2.165 -1.874
H -1.135 1.407 -2.874
H -1.852 2.736 -1.945
H -2.125 -0.079 -1.111
H -2.019 1.239 0.063

Rotational constants (GHz): 1.073, 0.734, 0.526

NC(=O)[C@H]1C(=O)OC[C@@H]1C1CCC1, C9H13NO3

26
NC(=O)[C@H]1C(=O)OC[C@@H]1C1CCC1
N -2.127 -1.366 2.530
C -1.665 -0.973 1.319
O -2.372 -0.784 0.349
C -0.161 -0.705 1.271
C 0.674 -1.829 1.869
O 0.467 -2.432 2.888
O 1.732 -2.081 1.085
C 1.798 -1.129 0.005
C 0.403 -0.520 -0.132
C 0.457 0.907 -0.628
C 0.989 1.172 -2.056
C -0.041 2.316 -2.171
C -0.841 1.641 -1.036
H -3.089 -1.656 2.566
H -1.470 -1.782 3.172
H 0.026 0.177 1.892
H 2.541 -0.375 0.271
H 2.132 -1.664 -0.879
H -0.198 -1.117 -0.820
H 1.018 1.517 0.088
H 2.044 1.407 -2.180
H 0.726 0.344 -2.718
H -0.536 2.459 -3.128
H 0.389 3.263 -1.847
H -1.572 0.933 -1.419
H -1.321 2.274 -0.293

Rotational constants (GHz): 1.289, 0.598, 0.435

CCOC(=O)NCC#N, C5H8N2O2

17
CCOC(=O)NCC#N
C -0.617 -1.729 -1.897
C -0.150 -2.113 -0.513
O -0.482 -1.090 0.447
C 0.386 -0.071 0.510
O 1.399 0.034 -0.138
N -0.024 0.832 1.454
C 0.620 2.118 1.508
C 0.019 3.102 0.589
N -0.483 3.866 -0.118
H -0.395 -2.536 -2.594
H -1.691 -1.554 -1.904
H -0.106 -0.832 -2.235
H -0.662 -2.998 -0.146
H 0.924 -2.277 -0.488
H -0.974 0.751 1.768
H 0.571 2.514 2.519
H 1.664 1.982 1.238

Rotational constants (GHz): 3.308, 0.853, 0.778

Sc1nc(Br)cc(-c2ccccc2)n1, C10H7BrN2S

21
Sc1nc(Br)cc(-c2ccccc2)n1
S -3.263 1.314 2.624
C -2.233 1.453 1.213
N -2.449 2.474 0.374
C -1.644 2.504 -0.670
Br -1.914 3.905 -1.904
C -0.641 1.580 -0.910
C -0.498 0.569 0.040
C 0.526 -0.488 -0.086
C 1.663 -0.305 -0.876
C 2.609 -1.316 -0.989
C 2.425 -2.521 -0.320
C 1.296 -2.708 0.471
C 0.354 -1.696 0.594
N -1.309 0.506 1.106
H -3.993 2.391 2.318
H -0.032 1.636 -1.797
H 1.828 0.635 -1.385
H 3.490 -1.160 -1.596
H 3.160 -3.308 -0.411
H 1.150 -3.642 0.995
H -0.522 -1.825 1.212

Rotational constants (GHz): 0.632, 0.263, 0.187